Bonds broken and formed, calculated (isolated molecules, 298.15 K, bond dissociation enthalpies in kcal/mol, ±0.5 kcal/mol)

CC(=O)Nc1cccc(OCC(N)=O)c1 + hydrogen bromide (Br) → NC(=O)CBr + CC(=O)Nc1cccc(O)c1
Broken: C-O in CC(=O)Nc1cccc(OCC(N)=O)c1 64.2, Br-H in hydrogen bromide (Br) 87.2
Formed: C-Br in NC(=O)CBr 66.2, O-H in CC(=O)Nc1cccc(O)c1 88.4
ΔH = 151.4 - 154.6 = -3.2 kcal/mol

CC(C)(N)CC#N + hydrogen chloride (Cl) → CC(C)(Cl)CC#N + ammonia (N)
Broken: C-N in CC(C)(N)CC#N 87.5, Cl-H in hydrogen chloride (Cl) 103.0
Formed: C-Cl in CC(C)(Cl)CC#N 84.7, N-H in ammonia (N) 107.2
ΔH = 190.5 - 191.9 = -1.4 kcal/mol